**Heats of reaction, calculated (gas phase, 298.15 K, ±4 kJ/mol)**

reaction: ΔH (kJ/mol) | Gibbs energy of reaction (kJ/mol)
NCC(NC(=O)c1cccc([N+](=O)[O-])c1)C(F)(F)F + water, O = NCC(NC(=O)c1ccccc1)C(F)(F)F + nitric acid, O[N+](=O)[O-]: 125 | 118
NCC(NC(=O)c1ccc([N+](=O)[O-])cc1)C(F)(F)F + water, O = NCC(NC(=O)c1ccccc1)C(F)(F)F + nitric acid, O[N+](=O)[O-]: 122 | 116
ethylamine, CCN + O=C(NCC1CC1)c1ccccc1 = NCC(NC(=O)c1ccccc1)C1CC1 + methane, C: -33 | -22
NCC(NC(=O)c1ccc(Cl)cc1)C1CC1 + hydrogen chloride, Cl = NCC(NC(=O)c1ccccc1)C1CC1 + chlorine, ClCl: 123 | 121
NCC(Cl)(NC(=O)c1ccccc1)c1ccccc1 + hydrogen chloride, Cl = NCC(NC(=O)c1ccccc1)c1ccccc1 + chlorine, ClCl: 128 | 122
NCC(NC(=O)c1ccccc1)c1ccccc1[N+](=O)[O-] + water, O = NCC(NC(=O)c1ccccc1)c1ccccc1 + nitric acid, O[N+](=O)[O-]: 117 | 109